Conformers (computed, gas phase, atoms numbered as in the SMILES, hydrogens last, ±0.4 kJ/mol)

CN[C@@H]1C[C@H]2[C@@H](/N=C/[C@@]3(N(C)C)CCC[C@@H]3OC)CCC[C@]2(Cl)C1

| conformer | shape | relative energy (kJ/mol) |
| --- | --- | --- |
| 1 | C1-N2-C3-C4 50°; C5-C6-N7-C8 -110°; N7-C8-C9-N10 96°; C8-C9-N10-C11 -70°; C15-C16-O17-C18 82°; C4 on C5 equatorial; N7 on C6 axial; Cl23 on C22 axial; C24 on C22 equatorial | 0.00 |
| 2 | C1-N2-C3-C4 -78°; C5-C6-N7-C8 -99°; N7-C8-C9-N10 -118°; C8-C9-N10-C11 -60°; C15-C16-O17-C18 -59°; C4 on C5 equatorial; N7 on C6 axial; Cl23 on C22 axial; C24 on C22 equatorial | 0.44 |
| 3 | C1-N2-C3-C4 180°; C5-C6-N7-C8 -109°; N7-C8-C9-N10 -142°; C8-C9-N10-C11 148°; C15-C16-O17-C18 82°; C4 on C5 equatorial; N7 on C6 axial; Cl23 on C22 axial; C24 on C22 equatorial | 5.20 |
| 4 | C1-N2-C3-C4 64°; C5-C6-N7-C8 -110°; N7-C8-C9-N10 -141°; C8-C9-N10-C11 -171°; C15-C16-O17-C18 72°; C4 on C5 equatorial; N7 on C6 axial; Cl23 on C22 axial; C24 on C22 equatorial | 10.01 |
| 5 | C1-N2-C3-C4 64°; C5-C6-N7-C8 -99°; N7-C8-C9-N10 -125°; C8-C9-N10-C11 -82°; C15-C16-O17-C18 82°; C4 on C5 equatorial; N7 on C6 axial; Cl23 on C22 axial; C24 on C22 equatorial | 10.06 |

C=C(C)N(OC)C(=O)O

| conformer | shape | relative energy (kJ/mol) |
| --- | --- | --- |
| 1 | C1-C2-N4-O5 4°; C2-N4-O5-C6 96°; C2-N4-C7-O8 -6°; N4-C7-O9-H18 179° | 0.00 |
| 2 | C1-C2-N4-O5 -4°; C2-N4-O5-C6 -92°; C2-N4-C7-O8 25°; N4-C7-O9-H18 9°; hydrogen bond O9-H···O5 1.87 Å | 1.41 |
| 3 | C1-C2-N4-O5 6°; C2-N4-O5-C6 99°; C2-N4-C7-O8 178°; N4-C7-O9-H18 -177° | 7.10 |
| 4 | C1-C2-N4-O5 156°; C2-N4-O5-C6 -92°; C2-N4-C7-O8 28°; N4-C7-O9-H18 9°; hydrogen bond O9-H···O5 1.89 Å | 8.60 |